Conformers of CO[C@]1(O)C[C@H]2CCOCNC[C@@H]2C1, computed (isolated molecules, atoms numbered as in the SMILES, hydrogens last, ±0.4 kJ/mol)

conformer	shape	relative energy (kJ/mol)
1	C1-O2-C3-O4 67°; O2-C3-O4-H18 58°	0.00
2	C1-O2-C3-O4 -61°; O2-C3-O4-H18 -59°	2.39
3	C1-O2-C3-O4 64°; O2-C3-O4-H18 63°	2.88
4	C1-O2-C3-O4 60°; O2-C3-O4-H18 -89°	10.42
5	C1-O2-C3-O4 -62°; O2-C3-O4-H18 89°	12.19